Conformers, computed (gas phase, atoms numbered as in the SMILES, hydrogens last, machine-learned potential, ±0.4 kJ/mol)

CC(=O)O[C@@H]1C=CCC[C@@H]1C(F)F:

conformer  shape                                                      ΔE (kJ/mol)
1          C1-C2-O4-C5 -178°; C2-O4-C5-C6 -77°; C9-C10-C11-F12 -179°  0.00
2          C1-C2-O4-C5 -177°; C2-O4-C5-C6 -145°; C9-C10-C11-F12 66°   2.82
3          C1-C2-O4-C5 -175°; C2-O4-C5-C6 -161°; C9-C10-C11-F12 42°   6.20
4          C1-C2-O4-C5 -179°; C2-O4-C5-C6 -81°; C9-C10-C11-F12 -170°  10.17

CC(=O)O[C@@H]1C=CCC[C@H]1C(F)F:

conformer  shape                                                      ΔE (kJ/mol)
1          C1-C2-O4-C5 179°; C2-O4-C5-C6 -79°; C9-C10-C11-F12 56°     0.00
2          C1-C2-O4-C5 -176°; C2-O4-C5-C6 -140°; C9-C10-C11-F12 -50°  2.98
3          C1-C2-O4-C5 179°; C2-O4-C5-C6 -75°; C9-C10-C11-F12 -56°    3.51
4          C1-C2-O4-C5 177°; C2-O4-C5-C6 -136°; C9-C10-C11-F12 52°    3.96
5          C1-C2-O4-C5 -178°; C2-O4-C5-C6 -85°; C9-C10-C11-F12 -178°  7.11

CC(=O)O[C@@H]1C=CCC[C@@H]1C1CC1:

conformer  shape                                                      ΔE (kJ/mol)
1          C1-C2-O4-C5 179°; C2-O4-C5-C6 -79°; C9-C10-C11-C12 157°    0.00
2          C1-C2-O4-C5 -177°; C2-O4-C5-C6 -163°; C9-C10-C11-C12 144°  1.74
3          C1-C2-O4-C5 -176°; C2-O4-C5-C6 -163°; C9-C10-C11-C12 144°  2.08
4          C1-C2-O4-C5 180°; C2-O4-C5-C6 -129°; C9-C10-C11-C12 87°    3.00
5          C1-C2-O4-C5 -175°; C2-O4-C5-C6 -137°; C9-C10-C11-C12 42°   5.95

CC(=O)O[C@@H]1C=CCC[C@@H]1[C@@H]1CO1:

conformer  shape                                                       ΔE (kJ/mol)
1          C1-C2-O4-C5 178°; C2-O4-C5-C6 -78°; C9-C10-C11-C12 149°     0.00
2          C1-C2-O4-C5 -179°; C2-O4-C5-C6 -162°; C9-C10-C11-C12 136°   0.82
3          C1-C2-O4-C5 178°; C2-O4-C5-C6 -136°; C9-C10-C11-C12 149°    1.57
4          C1-C2-O4-C5 179°; C2-O4-C5-C6 -80°; C9-C10-C11-C12 136°     4.00
5          C1-C2-O4-C5 -172°; C2-O4-C5-C6 -166°; C9-C10-C11-C12 -113°  7.46

CC(=O)O[C@@H]1C=CCC[C@H]1[C@H]1CO1:

conformer  shape                                                       ΔE (kJ/mol)
1          C1-C2-O4-C5 -178°; C2-O4-C5-C6 -142°; C9-C10-C11-C12 -142°  0.00
2          C1-C2-O4-C5 178°; C2-O4-C5-C6 -76°; C9-C10-C11-C12 -140°    4.55
3          C1-C2-O4-C5 180°; C2-O4-C5-C6 -80°; C9-C10-C11-C12 -25°     6.28
4          C1-C2-O4-C5 180°; C2-O4-C5-C6 -77°; C9-C10-C11-C12 105°     7.00
5          C1-C2-O4-C5 179°; C2-O4-C5-C6 -154°; C9-C10-C11-C12 100°    12.22

CC(=O)O[C@@H]1C=CCC[C@@H]1CO:

conformer  shape                                                                            ΔE (kJ/mol)
1          C1-C2-O4-C5 -178°; C2-O4-C5-C6 -75°; C9-C10-C11-O12 -48°; C10-C11-O12-H26 -53°   0.00
2          C1-C2-O4-C5 179°; C2-O4-C5-C6 -77°; C9-C10-C11-O12 69°; C10-C11-O12-H26 -175°    3.00
3          C1-C2-O4-C5 180°; C2-O4-C5-C6 -80°; C9-C10-C11-O12 160°; C10-C11-O12-H26 58°     3.66
4          C1-C2-O4-C5 -174°; C2-O4-C5-C6 -168°; C9-C10-C11-O12 158°; C10-C11-O12-H26 -54°  6.41
5          C1-C2-O4-C5 -180°; C2-O4-C5-C6 -133°; C9-C10-C11-O12 66°; C10-C11-O12-H26 -74°   7.72